Conformers (calculated, gas phase, atoms numbered as in the SMILES, hydrogens last, ±0.4 kJ/mol)

COC(=O)[C@H]1CCCC[C@@H]1c1ccccc1:

conformer	shape	ΔE (kJ/mol)
1	C1-O2-C3-O4 -1°; O2-C3-C5-C6 114°; C9-C10-C11-C12 122°; C3 on C5 equatorial; C11 on C10 equatorial	0.0
2	C1-O2-C3-O4 2°; O2-C3-C5-C6 -74°; C9-C10-C11-C12 119°; C3 on C5 equatorial; C11 on C10 equatorial	2.9
3	C1-O2-C3-O4 2°; O2-C3-C5-C6 -76°; C9-C10-C11-C12 -88°; C3 on C5 equatorial; C11 on C10 equatorial	4.0
4	C1-O2-C3-O4 0°; O2-C3-C5-C6 49°; C9-C10-C11-C12 173°; C3 on C5 axial; C11 on C10 axial	16.1

CO[C@H]1CCCC[C@H]1C:

conformer	shape	ΔE (kJ/mol)
1	C1-O2-C3-C4 78°; O2 on C3 axial; C9 on C8 equatorial	0.0
2	C1-O2-C3-C4 170°; O2 on C3 equatorial; C9 on C8 axial	4.1
3	C1-O2-C3-C4 -30°; O2 on C3 equatorial; C9 on C8 axial	21.6
4	C1-O2-C3-C4 67°	25.8
5	C1-O2-C3-C4 -50°; O2 on C3 axial; C9 on C8 equatorial	26.5

CO[C@H]1CCCC[C@@H]1C:

conformer	shape	ΔE (kJ/mol)
1	C1-O2-C3-C4 78°; O2 on C3 equatorial; C9 on C8 equatorial	0.0
2	C1-O2-C3-C4 68°; O2 on C3 axial; C9 on C8 axial	6.8
3	C1-O2-C3-C4 -62°; O2 on C3 equatorial; C9 on C8 equatorial	7.3
4	C1-O2-C3-C4 80°	22.0
5	C1-O2-C3-C4 67°	23.4